## Computed binding of pairs of molecules (gas phase, best geometry found, against the relaxed molecules far apart, ±0.004 eV)

| pair | binding energy (eV) |
| --- | --- |
| OCS with CN | 0.418 |
| C[N+](C)(C)C with C[N+](=O)[O-] | 0.570 |